# Computed proton affinity by substituent (gas phase, 298.15 K, from a machine-learned potential, ±0.5 kcal/mol)

| substituent | molecule | product | proton affinity (kcal/mol) |
| --- | --- | --- | --- |
| methyl | CC#CCOC(=O)OCC | CC#CCOC(=[OH+])OCC | 204.1 |
| propargyl | C#CCCOC(=O)OCC#CC | C#CCCOC(=[OH+])OCC#CC | 203.7 |
| H | CC#CCOC(=O)OC | CC#CCOC(=[OH+])OC | 201.4 |
| phenyl | CC#CCOC(=O)OCc1ccccc1 | CC#CCOC(=[OH+])OCc1ccccc1 | 206.4 |
| formyl | CC#CCOC(=O)OCC=O | CC#CCOC(=[OH+])OCC=O | 200.7 |
| 2-oxopropyl | CC#CCOC(=O)OCCC(C)=O | CC#CCOC(=[OH+])OCCC(C)=O | 215.1 |
| ethyl | CC#CCOC(=O)OCCC | CC#CCOC(=[OH+])OCCC | 205.2 |